## Conformers, calculated (gas phase, atoms numbered as in the SMILES, hydrogens last, from a machine-learned potential, ±0.4 kJ/mol)

### C1C[C@H]2CCS[C@H]2C1

{"conformer": "1", "shape": "differs in other angles", "delta_e_kj_per_mol": 0.0}
{"conformer": "2", "shape": "differs in other angles", "delta_e_kj_per_mol": 1.5}
{"conformer": "3", "shape": "differs in other angles", "delta_e_kj_per_mol": 5.7}

### FC[C@H]1CC[C@@H](Oc2ccccc2)C1

{"conformer": "1", "shape": "F1-C2-C3-C4 177°; C5-C6-O7-C8 -173°; C6-O7-C8-C9 -176°", "delta_e_kj_per_mol": 0.0}
{"conformer": "2", "shape": "F1-C2-C3-C4 176°; C5-C6-O7-C8 -75°; C6-O7-C8-C9 175°", "delta_e_kj_per_mol": 0.6}
{"conformer": "3", "shape": "F1-C2-C3-C4 59°; C5-C6-O7-C8 -73°; C6-O7-C8-C9 -8°", "delta_e_kj_per_mol": 1.7}
{"conformer": "4", "shape": "F1-C2-C3-C4 65°; C5-C6-O7-C8 -170°; C6-O7-C8-C9 1°", "delta_e_kj_per_mol": 3.5}
{"conformer": "5", "shape": "F1-C2-C3-C4 -61°; C5-C6-O7-C8 -173°; C6-O7-C8-C9 2°", "delta_e_kj_per_mol": 4.2}